# Conformers (computed, isolated molecules, atoms numbered as in the SMILES, hydrogens last, machine-learned potential, ±0.1 kcal/mol)

## C(#C[C@@H]1CCCS1)c1ccccn1

conformer,shape,relative energy (kcal/mol)
1,differs in other angles,0.00
2,differs in other angles,0.48

## C(#CC1CCNCC1)c1ccc2cc[nH]c2c1

conformer,shape,relative energy (kcal/mol)
1,C2 on C3 axial,0.00
2,differs in other angles,6.26
3,differs in other angles,7.14

## C(#C[C@@H]1CCNN1)c1ccccc1CCC1CCCCCC1

conformer,shape,relative energy (kcal/mol)
1,C12-C13-C14-C15 76°; C13-C14-C15-C16 65°; C14-C15-C16-C17 -85°,0.00
2,C12-C13-C14-C15 100°; C13-C14-C15-C16 177°; C14-C15-C16-C17 73°,0.40
3,C12-C13-C14-C15 104°; C13-C14-C15-C16 -61°; C14-C15-C16-C17 -59°,0.55
4,C12-C13-C14-C15 63°; C13-C14-C15-C16 61°; C14-C15-C16-C17 72°,0.98
5,C12-C13-C14-C15 -3°; C13-C14-C15-C16 -175°; C14-C15-C16-C17 -57°,1.82

## C(#C[C@@H]1CCO[C@@H]2OCS[C@@H]21)c1ccccc1

conformer,shape,relative energy (kcal/mol)
1,C2 on C3 equatorial; O8 on C7 equatorial; S10 on C11 axial,0.00
2,C2 on C3 axial; O8 on C7 axial; S10 on C11 equatorial,1.20
3,differs in other angles,2.51
4,differs in other angles,3.72

## C(#C[C@@H]1CCO[C@@H]2OCS[C@H]21)c1ccccc1

conformer,shape,relative energy (kcal/mol)
1,C2 on C3 equatorial; O8 on C7 equatorial; S10 on C11 equatorial,0.00
2,differs in other angles,5.25

## C(#C[C@@H]1CCO[C@H]2OCS[C@H]21)c1ccccc1

conformer,shape,relative energy (kcal/mol)
1,C2 on C3 axial; O8 on C7 equatorial; S10 on C11 axial,0.00
2,C2 on C3 equatorial; O8 on C7 axial; S10 on C11 equatorial,0.37
3,differs in other angles,3.46
4,differs in other angles,4.78
5,differs in other angles,5.68